**Bond dissociation enthalpy by substituent (computed, gas phase, 298.15 K, ±2 kJ/mol)**

substituent: molecule | product | bond dissociation enthalpy (kJ/mol)
acetyl: CC(=O)c1cccc(O)c1 | CC(=O)c1[c]ccc(O)c1 + [H] | 472.6
isopropyl: CC(C)c1cccc(O)c1 | CC(C)c1[c]ccc(O)c1 + [H] | 473.0
benzyl: Oc1cccc(Cc2ccccc2)c1 | Oc1cc[c]c(Cc2ccccc2)c1 + [H] | 475.6
H: phenol, Oc1ccccc1 | Oc1cc[c]cc1 + [H] | 475.7
chloromethyl: Oc1cccc(CCl)c1 | Oc1cc[c]c(CCl)c1 + [H] | 477.6
amino: Nc1cccc(O)c1 | Nc1[c]ccc(O)c1 + [H] | 478.1
chloro: Oc1cccc(Cl)c1 | Oc1cc[c]c(Cl)c1 + [H] | 483.2
nitro: O=[N+]([O-])c1cccc(O)c1 | O=[N+]([O-])c1[c]ccc(O)c1 + [H] | 487.5